Acidities of Cc1c[nH]c(Br)n1 (calculated, gas phase, 298.15 K, from a machine-learned potential, ±0.4 kcal/mol)

ion formed: atom; deprotonation enthalpy (kcal/mol)
Cc1c[n-]c(Br)n1: N; 339.6